# Bond lengths and angles, computed (isolated molecules, atoms numbered as in the SMILES, hydrogens last)

## O=S(=O)(Nc1ccccn1)c1cc2c([nH]1)CCSC2

{"bond": "O1=S2", "length_angstrom": 1.422}
{"bond": "S2=O3", "length_angstrom": 1.428}
{"bond": "S2-N4", "length_angstrom": 1.648}
{"bond": "N4-C5", "length_angstrom": 1.410}
{"bond": "C5:C6", "length_angstrom": 1.396}
{"bond": "C6:C7", "length_angstrom": 1.385}
{"bond": "C7:C8", "length_angstrom": 1.391}
{"bond": "C8:C9", "length_angstrom": 1.386}
{"bond": "C9:N10", "length_angstrom": 1.336}
{"bond": "S2-C11", "length_angstrom": 1.726}
{"bond": "C11:C12", "length_angstrom": 1.376}
{"bond": "C12:C13", "length_angstrom": 1.419}
{"bond": "C13:C14", "length_angstrom": 1.381}
{"bond": "C14:N15", "length_angstrom": 1.363}
{"bond": "C14-C16", "length_angstrom": 1.491}
{"bond": "C16-C17", "length_angstrom": 1.524}
{"bond": "C17-S18", "length_angstrom": 1.807}
{"bond": "S18-C19", "length_angstrom": 1.811}
{"bond": "N10:C5", "length_angstrom": 1.330}
{"bond": "N15:C11", "length_angstrom": 1.371}
{"bond": "C19-C13", "length_angstrom": 1.495}

{"angle": "O1-S2-O3", "value_degrees": 122.9}
{"angle": "O1-S2-N4", "value_degrees": 107.4}
{"angle": "O1-S2-C11", "value_degrees": 107.8}
{"angle": "O3-S2-N4", "value_degrees": 104.1}
{"angle": "O3-S2-C11", "value_degrees": 106.9}
{"angle": "N4-S2-C11", "value_degrees": 106.9}
{"angle": "S2-N4-C5", "value_degrees": 123.6}
{"angle": "N4-C5-C6", "value_degrees": 122.4}
{"angle": "N4-C5-N10", "value_degrees": 113.6}
{"angle": "C6-C5-N10", "value_degrees": 124.0}
{"angle": "C5-C6-C7", "value_degrees": 117.4}
{"angle": "C6-C7-C8", "value_degrees": 119.6}
{"angle": "C7-C8-C9", "value_degrees": 118.0}
{"angle": "C8-C9-N10", "value_degrees": 123.5}

## O=C(O)C/C=C/C=N/CO

{"bond": "O1=C2", "length_angstrom": 1.202}
{"bond": "C2-O3", "length_angstrom": 1.347}
{"bond": "C2-C4", "length_angstrom": 1.507}
{"bond": "C4-C5", "length_angstrom": 1.492}
{"bond": "C5=C6", "length_angstrom": 1.337}
{"bond": "C6-C7", "length_angstrom": 1.455}
{"bond": "C7=N8", "length_angstrom": 1.274}
{"bond": "N8-C9", "length_angstrom": 1.446}
{"bond": "C9-O10", "length_angstrom": 1.404}

{"angle": "O1-C2-O3", "value_degrees": 122.9}
{"angle": "O1-C2-C4", "value_degrees": 125.8}
{"angle": "O3-C2-C4", "value_degrees": 111.3}
{"angle": "C2-C4-C5", "value_degrees": 112.3}
{"angle": "C4-C5-C6", "value_degrees": 123.7}
{"angle": "C5-C6-C7", "value_degrees": 121.8}
{"angle": "C6-C7-N8", "value_degrees": 121.5}
{"angle": "C7-N8-C9", "value_degrees": 117.0}
{"angle": "N8-C9-O10", "value_degrees": 110.3}